**Isomers (calculated, isolated molecules, 298.15 K, machine-learned potential, ±0.4 kcal/mol)**

C5H8F3NO3:

{"isomer": "O=C(NCCO)OCC(F)(F)F", "relative_enthalpy_kcal_per_mol": 0.0}
{"isomer": "N[C@H](CO)C(=O)OCC(F)(F)F", "relative_enthalpy_kcal_per_mol": 7.7}
{"isomer": "N[C@H](C(=O)OCCO)C(F)(F)F", "relative_enthalpy_kcal_per_mol": 8.7}
{"isomer": "NC(=O)COCOCC(F)(F)F", "relative_enthalpy_kcal_per_mol": 14.1}
{"isomer": "COCOC(=O)[C@H](N)C(F)(F)F", "relative_enthalpy_kcal_per_mol": 16.1}

C7H16:

{"isomer": "CCCC(C)(C)C", "relative_enthalpy_kcal_per_mol": 0.0}
{"isomer": "CC(C)CC(C)C", "relative_enthalpy_kcal_per_mol": 0.6}
{"isomer": "CCCCC(C)C", "relative_enthalpy_kcal_per_mol": 2.1}
{"isomer": "CC[C@H](C)C(C)C", "relative_enthalpy_kcal_per_mol": 2.4}
{"isomer": "CCC[C@H](C)CC", "relative_enthalpy_kcal_per_mol": 2.8}